## Conformers (computed, gas phase, atoms numbered as in the SMILES, hydrogens last, ±0.1 kcal/mol)

### CC(C)(C)[C@@H]1SC[C@@H](S(N)(=O)=O)[C@@H]1C[C@@]12CCCN[C@H]1[C@@H](N)OC2

| conformer | shape | relative energy (kcal/mol) |
| --- | --- | --- |
| 1 | C1-C2-C5-S6 174°; C7-C8-S9-N10 -171°; C8-S9-N10-H38 128°; C8-C13-C14-C15 127°; C13-C14-C15-C16 62°; C14 on C15 axial; C24 on C15 equatorial; C21 on C20 equatorial; hydrogen bond N10-H···O23 1.95 Å | 0.00 |
| 2 | C1-C2-C5-S6 -176°; C7-C8-S9-N10 44°; C8-S9-N10-H38 -114°; C8-C13-C14-C15 109°; C13-C14-C15-C16 -172°; C14 on C15 axial; C24 on C15 equatorial; C21 on C20 equatorial; hydrogen bond N22-H···O12 2.09 Å | 1.89 |
| 3 | C1-C2-C5-S6 -65°; C7-C8-S9-N10 54°; C8-S9-N10-H38 123°; C8-C13-C14-C15 55°; C13-C14-C15-C16 35° | 2.02 |
| 4 | C1-C2-C5-S6 -159°; C7-C8-S9-N10 75°; C8-S9-N10-H38 -131°; C8-C13-C14-C15 143°; C13-C14-C15-C16 79°; hydrogen bond N10-H···O23 1.88 Å | 2.39 |
| 5 | C1-C2-C5-S6 -70°; C7-C8-S9-N10 -177°; C8-S9-N10-H38 -122°; C8-C13-C14-C15 55°; C13-C14-C15-C16 35°; hydrogen bond N22-H···N19 2.28 Å | 4.58 |

### CC(C)(C)[C@@H]1SC[C@@H](S(N)(=O)=O)[C@H]1C[C@]12CCCN[C@@H]1[C@H](N)OC2

| conformer | shape | relative energy (kcal/mol) |
| --- | --- | --- |
| 1 | C1-C2-C5-S6 66°; C7-C8-S9-N10 166°; C8-S9-N10-H38 -95°; C8-C13-C14-C15 -175°; C13-C14-C15-C16 -103°; C14 on C15 axial; C24 on C15 equatorial; C21 on C20 equatorial; hydrogen bond N10-H···N22 2.04 Å | 0.00 |
| 2 | C1-C2-C5-S6 -54°; C7-C8-S9-N10 -73°; C8-S9-N10-H38 -109°; C8-C13-C14-C15 -150°; C13-C14-C15-C16 -65°; C14 on C15 axial; C24 on C15 equatorial; C21 on C20 equatorial | 1.10 |
| 3 | C1-C2-C5-S6 -55°; C7-C8-S9-N10 52°; C8-S9-N10-H38 104°; C8-C13-C14-C15 -171°; C13-C14-C15-C16 -104°; hydrogen bond N22-H···O11 2.17 Å | 5.80 |
| 4 | C1-C2-C5-S6 61°; C7-C8-S9-N10 -147°; C8-S9-N10-H38 -85°; C8-C13-C14-C15 -101°; C13-C14-C15-C16 -145°; C14 on C15 axial; C24 on C15 equatorial; C21 on C20 equatorial; hydrogen bond N10-H···N19 2.25 Å | 6.37 |
| 5 | C1-C2-C5-S6 62°; C7-C8-S9-N10 -26°; C8-S9-N10-H38 -133°; C8-C13-C14-C15 -111°; C13-C14-C15-C16 -137°; C14 on C15 axial; C24 on C15 equatorial; C21 on C20 equatorial; hydrogen bond N22-H···O11 2.24 Å | 7.42 |

### NC[C@@H]1CCCc2[nH]cnc2N1/C=N\O

| conformer | shape | relative energy (kcal/mol) |
| --- | --- | --- |
| 1 | H16-N1-C2-C3 -70°; N1-C2-C3-C4 -177°; C11-N12-C13-N14 -163°; C13-N14-O15-H30 -179° | 0.00 |
| 2 | H16-N1-C2-C3 -69°; N1-C2-C3-C4 -175°; C11-N12-C13-N14 162°; C13-N14-O15-H30 -178° | 0.63 |
| 3 | H16-N1-C2-C3 -70°; N1-C2-C3-C4 179°; C11-N12-C13-N14 -175°; C13-N14-O15-H30 -179° | 0.69 |
| 4 | H16-N1-C2-C3 175°; N1-C2-C3-C4 -179°; C11-N12-C13-N14 162°; C13-N14-O15-H30 -178° | 1.57 |
| 5 | H16-N1-C2-C3 59°; N1-C2-C3-C4 -64°; C11-N12-C13-N14 -174°; C13-N14-O15-H30 179° | 2.43 |

### OC[C@@H](O)n1nnc(C(F)(F)F)n1

| conformer | shape | relative energy (kcal/mol) |
| --- | --- | --- |
| 1 | H14-O1-C2-C3 -70°; O1-C2-C3-O4 -45°; C2-C3-O4-H18 31°; C2-C3-N5-N6 141°; N7-C8-C9-F10 90°; hydrogen bond O1-H···N13 2.22 Å; hydrogen bond O4-H···O1 2.13 Å | 0.00 |
| 2 | H14-O1-C2-C3 -73°; O1-C2-C3-O4 -46°; C2-C3-O4-H18 32°; C2-C3-N5-N6 -34°; N7-C8-C9-F10 -162°; hydrogen bond O1-H···N6 2.21 Å; hydrogen bond O4-H···O1 2.14 Å | 0.10 |
| 3 | H14-O1-C2-C3 80°; O1-C2-C3-O4 177°; C2-C3-O4-H18 -172°; C2-C3-N5-N6 -6°; N7-C8-C9-F10 24°; hydrogen bond O1-H···N6 2.29 Å | 2.12 |
| 4 | H14-O1-C2-C3 81°; O1-C2-C3-O4 -179°; C2-C3-O4-H18 -169°; C2-C3-N5-N6 167°; N7-C8-C9-F10 68° | 2.32 |
| 5 | H14-O1-C2-C3 175°; O1-C2-C3-O4 -54°; C2-C3-O4-H18 49°; C2-C3-N5-N6 -100°; N7-C8-C9-F10 121° | 3.83 |

### FC(F)(F)c1ccc(CCCc2ncno2)nn1

| conformer | shape | relative energy (kcal/mol) |
| --- | --- | --- |
| 1 | F1-C2-C5-C6 2°; C7-C8-C9-C10 101°; C8-C9-C10-C11 -64°; C9-C10-C11-C12 -63°; C10-C11-C12-N13 90° | 0.00 |
| 2 | F1-C2-C5-C6 15°; C7-C8-C9-C10 110°; C8-C9-C10-C11 -73°; C9-C10-C11-C12 66°; C10-C11-C12-N13 56° | 0.72 |
| 3 | F1-C2-C5-C6 58°; C7-C8-C9-C10 87°; C8-C9-C10-C11 -176°; C9-C10-C11-C12 69°; C10-C11-C12-N13 14° | 1.49 |
| 4 | F1-C2-C5-C6 128°; C7-C8-C9-C10 97°; C8-C9-C10-C11 66°; C9-C10-C11-C12 67°; C10-C11-C12-N13 10° | 1.62 |
| 5 | F1-C2-C5-C6 119°; C7-C8-C9-C10 -110°; C8-C9-C10-C11 -176°; C9-C10-C11-C12 -64°; C10-C11-C12-N13 101° | 1.74 |

### COC(=O)ONc1ncnc([P@@](C)[C@@](CN)(NO)[P@@](C)CNN)n1

| conformer | shape | relative energy (kcal/mol) |
| --- | --- | --- |
| 1 | C1-O2-C3-O4 -1°; O2-C3-O5-N6 178°; C3-O5-N6-C7 69°; O5-N6-C7-N8 -164°; N10-C11-P12-C13 16°; hydrogen bond N17-H···N24 2.10 Å | 0.00 |
| 2 | C1-O2-C3-O4 0°; O2-C3-O5-N6 -175°; C3-O5-N6-C7 68°; O5-N6-C7-N8 18°; N10-C11-P12-C13 10°; hydrogen bond O18-H···N16 1.93 Å | 3.87 |
| 3 | C1-O2-C3-O4 0°; O2-C3-O5-N6 178°; C3-O5-N6-C7 -95°; O5-N6-C7-N8 25°; N10-C11-P12-C13 -171°; hydrogen bond N16-H···O18 2.29 Å; hydrogen bond N17-H···N10 2.15 Å | 6.76 |
| 4 | C1-O2-C3-O4 1°; O2-C3-O5-N6 175°; C3-O5-N6-C7 -65°; O5-N6-C7-N8 -25°; N10-C11-P12-C13 20° | 8.35 |
| 5 | C1-O2-C3-O4 -4°; O2-C3-O5-N6 -9°; C3-O5-N6-C7 -65°; O5-N6-C7-N8 -18°; N10-C11-P12-C13 17°; hydrogen bond N16-H···N24 2.29 Å | 8.60 |